Geometry and vibrations, calculated (gas phase, Å, at the energy minimum)

O[C@H]1CC[C@@H]2CS[C@H](S)NC[C@H]2C1, C9H17NOS2:

30
C9H17NOS2
N 0.93 2.10 1.30
O 0.86 -1.67 -3.46
H 2.36 0.99 0.33
C 1.40 0.80 0.83
H -0.33 -0.11 -2.81
C -0.10 2.08 2.31
C -0.81 -1.94 -1.81
S -1.68 1.37 1.76
H 1.78 -1.34 -1.00
S -0.38 3.76 2.91
H 0.19 1.51 3.21
H 1.50 -1.08 -3.85
H -0.56 -0.53 2.59
H 1.87 0.23 -1.79
H 0.09 -1.74 0.73
H -1.52 -2.23 -2.58
H 1.70 2.64 1.66
H 1.61 0.10 1.66
H -2.20 -2.06 -0.17
C 0.44 0.16 -0.18
H -2.12 -0.93 1.89
H -0.28 -2.84 -1.51
C -1.52 -1.33 -0.61
C 0.20 -0.98 -2.40
H -0.62 4.26 1.69
C 1.18 -0.49 -1.35
C -1.20 -0.37 1.72
C -0.51 -0.87 0.44
H -0.17 0.98 -0.58
H -2.12 -0.47 -0.92

Vibrational wavenumbers, cm⁻¹: 54, 82, 126, 156, 197, 208, 237, 245, 258, 264, 290, 327, 350, 374, 417, 429, 452, 474, 520, 566, 647, 659, 704, 724, 796, 823, 851, 879, 894, 928, 952, 967, 1008, 1022, 1065, 1074, 1086, 1105, 1120, 1125, 1134, 1150, 1171, 1223, 1228, 1245, 1251, 1272, 1279, 1286, 1304, 1312, 1332, 1339, 1354, 1359, 1387, 1402, 1404, 1408, 1446, 1463, 1477, 1489, 1496, 1503, 1508, 2698, 2947, 2959, 2980, 2981, 3010, 3018, 3035, 3037, 3040, 3061, 3071, 3076, 3092, 3095, 3520, 3840
Zero-point energy: 161.7 kcal/mol
Entropy at 298.15 K (vibrations below 60 cm^-1 counted as 60): 470.4 J/(mol K)
Rotational constants (GHz): 1.400, 0.324, 0.285

O[C@H]1CC[C@@H]2CS[C@H](S)NC[C@@H]2C1, C9H17NOS2:

30
C9H17NOS2
C 0.59 0.69 -0.76
S -0.07 -3.50 -1.58
H 0.89 1.97 1.69
H -1.90 0.81 1.41
C 0.90 -0.31 -1.87
S 2.23 -1.49 -1.54
C -1.21 2.30 0.03
H 0.02 -0.90 -2.13
H -0.53 3.15 0.05
H -2.36 2.94 2.25
C 1.34 -2.77 -0.62
H 1.33 1.50 -0.80
H -0.86 -1.35 0.07
H -0.79 1.77 -2.02
C -0.04 -1.26 0.79
C 0.21 1.11 1.69
H -1.53 0.49 -1.09
C -1.18 1.64 1.40
N 0.91 -2.38 0.69
H 0.54 -3.19 1.17
H 0.23 0.67 2.68
H -0.48 -1.33 1.78
O -1.50 2.55 2.44
H 0.61 -3.74 -2.70
C 0.68 0.09 0.65
H -2.22 2.68 -0.18
C -0.79 1.30 -1.04
H 2.08 -3.56 -0.51
H 1.20 0.22 -2.78
H 1.73 -0.12 0.85

Vibrational wavenumbers, cm⁻¹: 64, 88, 123, 176, 188, 214, 258, 263, 268, 280, 293, 319, 349, 358, 397, 423, 480, 499, 516, 557, 653, 662, 690, 752, 765, 820, 826, 854, 869, 917, 936, 947, 990, 1001, 1044, 1056, 1075, 1102, 1108, 1120, 1132, 1166, 1202, 1213, 1224, 1234, 1245, 1274, 1281, 1290, 1310, 1326, 1342, 1345, 1357, 1368, 1384, 1396, 1410, 1423, 1449, 1465, 1486, 1491, 1496, 1502, 1511, 2704, 2970, 2987, 3011, 3020, 3023, 3034, 3042, 3065, 3071, 3074, 3079, 3087, 3098, 3100, 3530, 3839
Zero-point energy: 162.1 kcal/mol
Entropy at 298.15 K (vibrations below 60 cm^-1 counted as 60): 466.9 J/(mol K)
Rotational constants (GHz): 1.216, 0.362, 0.341

C#C[C@H]1N[C@H](OC(F)(F)F)[C@@H]2C[C@H](C(F)F)[C@H](O)C[C@@H]21, C12H14F5NO2:

34
C12H14F5NO2
C -1.34 -1.07 1.24
H 1.52 0.24 0.21
F 0.09 2.75 -3.80
H -2.10 -0.67 -0.72
C -0.16 -0.78 2.16
C -0.84 -2.77 -1.52
H -2.20 -0.54 1.64
O 0.96 -1.63 1.90
F -0.07 3.42 -1.77
H -0.47 -0.90 3.20
C 0.71 0.92 0.51
C -0.13 0.68 -1.88
F 1.14 0.72 4.17
O 1.01 1.52 -2.19
C 1.50 0.95 2.88
H -1.59 -2.14 1.29
C -1.40 -3.77 -1.90
H -0.47 1.33 2.26
F 1.83 2.26 2.79
H -0.08 -1.01 -3.06
H 1.09 1.93 0.40
H -1.88 -4.65 -2.25
C -1.13 -0.66 -0.21
N 0.23 -0.68 -2.16
C 0.33 0.65 1.96
C 0.72 2.75 -2.62
H -0.96 1.04 -2.51
C -0.19 -1.55 -1.05
H -1.23 1.51 -0.21
H 0.73 -2.52 2.17
C -0.50 0.72 -0.40
H 2.38 0.35 2.67
H 0.67 -1.83 -0.45
F 1.85 3.43 -2.75

Vibrational wavenumbers, cm⁻¹: 26, 41, 49, 51, 70, 88, 126, 135, 156, 173, 204, 218, 233, 274, 278, 308, 339, 346, 365, 428, 444, 468, 473, 505, 519, 529, 571, 585, 604, 632, 636, 644, 660, 674, 689, 739, 823, 838, 872, 890, 909, 948, 972, 987, 1006, 1047, 1063, 1065, 1089, 1091, 1111, 1118, 1143, 1159, 1166, 1174, 1179, 1203, 1244, 1251, 1262, 1272, 1286, 1305, 1321, 1331, 1346, 1350, 1368, 1375, 1390, 1394, 1405, 1408, 1414, 1436, 1440, 1453, 1480, 1481, 1506, 2174, 3023, 3035, 3037, 3050, 3054, 3062, 3070, 3075, 3078, 3123, 3126, 3461, 3603, 3843
Zero-point energy: 163.6 kcal/mol
Entropy at 298.15 K (vibrations below 60 cm^-1 counted as 60): 581.7 J/(mol K)
Rotational constants (GHz): 0.378, 0.266, 0.170